Enthalpies of isomers (computed, isolated molecules, 298.15 K, from a machine-learned potential, ±1 kJ/mol):

C5H8FNO

isomer: ΔH relative to the lowest isomer listed (kJ/mol)
- OC/C=C/C=N/CF: 0
- OC/C=C/C=N\CF: 19
- OC/C=C\C=N/CF: 33
- OC/C=C\C=N\CF: 7

C10H14O4

- CC(=O)O[C@H]1COC(=O)[C@@H]1C1CCC1: 0
- CC(=O)O[C@H]1COC(=O)[C@H]1C1CCC1: 0

C6H7NO3S

- O=C1NC(=O)[C@H](S)[C@@H]1[C@H]1CO1: 10
- O=C1NC(=O)[C@H](S)[C@H]1[C@H]1CO1: 0
- O=C1NC(=O)[C@H](S)[C@H]1[C@@H]1CO1: 3
- O=C1NC(=O)[C@H](S)[C@@H]1[C@@H]1CO1: 11

C14H22ClNO3

- COC(=O)[C@H]1CC[C@H](C)N[C@@H]2[C@H]1[C@@H](Cl)C[C@@H]2C(C)=O: 12
- COC(=O)[C@H]1CC[C@H](C)N[C@@H]2[C@@H]1[C@H](Cl)C[C@@H]2C(C)=O: 8
- COC(=O)[C@H]1CC[C@H](C)N[C@H]2[C@@H]1[C@H](Cl)C[C@@H]2C(C)=O: 0
- COC(=O)[C@H]1CC[C@H](C)N[C@H]2[C@@H]1[C@H](Cl)C[C@H]2C(C)=O: 2

C11H19F3Si

- C[Si](C)(C)[C@H]1[C@H]2C[C@@H]2CC[C@@H]1C(F)(F)F: 116
- C[Si](C)(C)[C@H]1[C@@H]2C[C@H]2CC[C@H]1C(F)(F)F: 124
- C[Si](C)(C)[C@H]1[C@H]2C[C@H]2CC[C@@H]1C(F)(F)F: 0
- C[Si](C)(C)[C@H]1[C@H]2C[C@@H]2CC[C@H]1C(F)(F)F: 116

C17H20ClNO4S

- CCO[C@H]1CCC[C@@H]1[C@@](Cl)(C=O)c1ccc(S(=O)(=O)CC#N)cc1: 0
- CCO[C@H]1CCC[C@H]1[C@@](Cl)(C=O)c1ccc(S(=O)(=O)CC#N)cc1: 11
- CCO[C@H]1CCC[C@@H]1[C@](Cl)(C=O)c1ccc(S(=O)(=O)CC#N)cc1: 7
- CCO[C@H]1CCC[C@H]1[C@](Cl)(C=O)c1ccc(S(=O)(=O)CC#N)cc1: 12

C13H12O

- C#Cc1cccc(/C=C\CC(C)=O)c1: 6
- C#Cc1cccc(/C=C/CC(C)=O)c1: 0

C9H21N3O

- CN(C)[C@]1(CCO)CCC[C@H]1NN: 6
- CN(C)[C@]1(CCO)CCC[C@@H]1NN: 0